Calculated positions (Å), displacements from the relaxed shape (Å), forces (eV/Å, ±0.009) and work on the way back, half of force times distance (eV), distorted molecules. Atoms in the order of the SMILES, hydrogens last

# C=C/C=C\C1CC1

atom x y z dx dy dz Fx Fy Fz work
C1 2.111 2.252 0.481 -0.030 -0.002 -0.030 2.042 1.558 1.238 0.051
C2 1.338 1.217 0.255 -0.005 0.005 0.014 -1.381 -0.463 -1.455 0.008
C3 0.247 1.291 -0.735 0.001 0.016 -0.027 0.289 -0.909 0.887 0.019
C4 -0.548 0.242 -1.005 0.008 0.002 0.005 -0.346 0.362 -0.491 0.002
C5 -0.416 -1.122 -0.421 0.006 0.002 0.012 -0.158 0.146 -0.530 0.004
C6 -1.649 -1.945 -0.194 0.006 -0.002 -0.002 -1.919 1.283 -0.545 0.006
C7 -0.913 -1.404 0.960 -0.024 -0.012 -0.017 0.477 0.345 1.627 0.022
H8 2.004 3.230 -0.024 0.005 0.022 -0.043 -0.079 -0.774 0.306 0.015
H9 2.933 2.178 1.237 -0.014 0.001 0.011 -0.788 0.172 -0.821 -0.001
H10 1.492 0.263 0.725 -0.015 -0.007 -0.024 0.065 -0.118 0.287 0.004
H11 0.065 2.233 -1.217 -0.012 0.004 -0.023 0.011 0.297 -0.138 -0.002
H12 -1.350 0.425 -1.731 -0.002 0.030 0.002 0.237 -0.309 0.253 0.005
H13 0.439 -1.696 -0.738 -0.018 -0.020 0.006 0.228 0.022 -0.029 0.002
H14 -2.646 -1.474 -0.417 -0.044 0.004 0.010 1.219 -0.466 0.137 0.027
H15 -1.630 -2.981 -0.374 -0.020 0.024 0.002 0.149 -0.979 -0.199 0.013
H16 -1.348 -0.539 1.494 -0.030 0.021 -0.019 0.339 -0.750 -0.277 0.010
H17 -0.334 -2.117 1.568 -0.020 -0.035 -0.010 -0.385 0.582 -0.251 0.005

Sum of the work: 0.190 eV. Energy above the relaxed shape: 0.192 eV

# O=Cc1ccc(C(F)(F)F)[nH]1

atom x y z dx dy dz Fx Fy Fz work
O1 2.127 -1.501 1.985 -0.015 0.103 0.041 0.417 0.128 -0.639 0.010
C2 1.849 -1.749 0.820 0.053 0.079 0.019 -0.226 -2.506 0.757 0.098
C3 0.802 -1.043 0.144 -0.028 -0.039 0.046 -0.300 1.781 -1.527 0.066
C4 0.300 -1.111 -1.228 -0.010 -0.019 -0.045 1.180 0.547 4.664 0.116
C5 -0.573 -0.085 -1.365 0.024 -0.060 -0.024 -2.042 2.419 -0.685 0.089
C6 -0.628 0.635 -0.174 -0.032 -0.038 -0.024 2.928 -2.060 1.144 0.021
C7 -1.296 1.805 0.199 0.069 -0.082 -0.041 -4.700 4.920 1.191 0.388
F8 -2.748 1.692 0.178 -0.065 0.007 -0.003 2.701 -0.344 -0.212 0.089
F9 -1.102 2.943 -0.561 -0.005 0.017 -0.006 0.236 -1.729 0.374 0.016
F10 -1.046 2.212 1.472 0.020 -0.037 -0.022 0.253 -0.794 -0.874 -0.027
N11 0.300 0.104 0.773 0.034 0.028 0.063 -1.865 -1.693 -4.799 0.207
H12 2.209 -2.731 0.323 0.008 -0.054 0.092 -0.079 1.527 0.408 0.023
H13 0.535 -1.835 -1.901 -0.029 0.006 0.012 0.700 -1.816 -1.688 0.026
H14 -1.153 0.241 -2.261 0.031 0.025 -0.052 0.622 -0.585 0.959 0.023
H15 0.457 0.393 1.703 -0.019 0.030 0.051 0.177 0.204 0.925 -0.025

Sum of the work: 1.119 eV. Energy above the relaxed shape: 1.144 eV